**Computed reaction enthalpies from bond strengths (isolated molecules, 298.15 K, bond dissociation enthalpies in kJ/mol, ±3 kJ/mol)**

C=CN1CCN(Cc2ccccc2)CC1 + Cl (hydrogen chloride) → C=CN1CCN(Cc2ccccc2)C(Cl)C1 + [H][H] (hydrogen): ΔH 38.0 kJ/mol
  broken: C-H in C=CN1CCN(Cc2ccccc2)CC1 392.3, Cl-H in Cl (hydrogen chloride) 431.1
  formed: C-Cl in C=CN1CCN(Cc2ccccc2)C(Cl)C1 350.0, H-H in [H][H] (hydrogen) 435.4

C=CN1CCN(OC(C)=O)CC1 + CCl (chloromethane) → C (methane) + C=CN1CCN(OC(C)=O)CC1Cl: ΔH -33.6 kJ/mol
  broken: H-C in C=CN1CCN(OC(C)=O)CC1 385.8, C-Cl in CCl (chloromethane) 349.7
  formed: H-C in C (methane) 438.0, C-Cl in C=CN1CCN(OC(C)=O)CC1Cl 331.1